## Conformers (computed, gas phase, atoms numbered as in the SMILES, hydrogens last, from a machine-learned potential, ±0.4 kJ/mol)

### CNc1cncnc1NC(C)C

conformer  shape                                                  ΔE (kJ/mol)
1          C1-N2-C3-C4 5°; N7-C8-N9-C10 11°; C8-N9-C10-C11 71°    0.00
2          C1-N2-C3-C4 6°; N7-C8-N9-C10 9°; C8-N9-C10-C11 -82°    0.88
3          C1-N2-C3-C4 99°; N7-C8-N9-C10 13°; C8-N9-C10-C11 73°   4.02
4          C1-N2-C3-C4 5°; N7-C8-N9-C10 10°; C8-N9-C10-C11 58°    10.10
5          C1-N2-C3-C4 98°; N7-C8-N9-C10 10°; C8-N9-C10-C11 -68°  13.62

### CNc1cncnc1OC(F)(F)F

conformer  shape                                                  ΔE (kJ/mol)
1          C1-N2-C3-C4 -15°; N7-C8-O9-C10 1°; C8-O9-C10-F11 179°  0.00
2          C1-N2-C3-C4 131°; N7-C8-O9-C10 1°; C8-O9-C10-F11 179°  15.14

### CNc1cncnc1OC[C@@H]1NC[C@@H]2[C@@H](Cl)[C@@H](C=O)CC[C@@H]2N1

conformer  shape                                                                                                                                                                                                                                               ΔE (kJ/mol)
1          C1-N2-C3-C4 126°; N7-C8-O9-C10 4°; C8-O9-C10-C11 92°; O9-C10-C11-N12 -54°; C15-C17-C18-O19 138°; C10 on C11 equatorial; C15 on C14 axial; C21 on C22 equatorial; C13 on C14 equatorial; Cl16 on C15 equatorial; C18 on C17 axial; N23 on C22 axial  0.00
2          C1-N2-C3-C4 17°; N7-C8-O9-C10 0°; C8-O9-C10-C11 174°; O9-C10-C11-N12 63°; C15-C17-C18-O19 -140°                                                                                                                                                     2.91
3          C1-N2-C3-C4 14°; N7-C8-O9-C10 5°; C8-O9-C10-C11 168°; O9-C10-C11-N12 70°; C15-C17-C18-O19 -76°                                                                                                                                                      7.65
4          C1-N2-C3-C4 17°; N7-C8-O9-C10 -1°; C8-O9-C10-C11 -178°; O9-C10-C11-N12 -173°; C15-C17-C18-O19 -140°                                                                                                                                                 13.79
5          C1-N2-C3-C4 17°; N7-C8-O9-C10 1°; C8-O9-C10-C11 96°; O9-C10-C11-N12 -64°; C15-C17-C18-O19 141°                                                                                                                                                      16.10

### CNc1cncnc1OC[C@@H]1NC[C@@H]2[C@@H](Cl)[C@H](C=O)CC[C@@H]2N1

conformer  shape                                                                                                                               ΔE (kJ/mol)
1          C1-N2-C3-C4 10°; N7-C8-O9-C10 9°; C8-O9-C10-C11 88°; O9-C10-C11-N12 48°; C15-C17-C18-O19 143°; hydrogen bond N23-H···N7 2.15 Å      0.00
2          C1-N2-C3-C4 -17°; N7-C8-O9-C10 2°; C8-O9-C10-C11 79°; O9-C10-C11-N12 -158°; C15-C17-C18-O19 -14°; hydrogen bond N23-H···O19 2.23 Å  4.89
3          C1-N2-C3-C4 15°; N7-C8-O9-C10 5°; C8-O9-C10-C11 -96°; O9-C10-C11-N12 176°; C15-C17-C18-O19 146°; hydrogen bond N23-H···N7 2.13 Å    5.55
4          C1-N2-C3-C4 16°; N7-C8-O9-C10 -4°; C8-O9-C10-C11 178°; O9-C10-C11-N12 -173°; C15-C17-C18-O19 -132°                                  12.50
5          C1-N2-C3-C4 17°; N7-C8-O9-C10 -4°; C8-O9-C10-C11 -79°; O9-C10-C11-N12 -63°; C15-C17-C18-O19 -32°                                    19.06

### CNc1cncnc1OC[C@@H]1NC[C@@H]2[C@@H](Cl)[C@H](C=O)CC[C@H]2N1

conformer  shape                                                                                                                                ΔE (kJ/mol)
1          C1-N2-C3-C4 17°; N7-C8-O9-C10 -8°; C8-O9-C10-C11 99°; O9-C10-C11-N12 52°; C15-C17-C18-O19 -116°; hydrogen bond N23-H···N7 2.17 Å     0.00
2          C1-N2-C3-C4 17°; N7-C8-O9-C10 -1°; C8-O9-C10-C11 178°; O9-C10-C11-N12 63°; C15-C17-C18-O19 -34°                                      3.46
3          C1-N2-C3-C4 -16°; N7-C8-O9-C10 1°; C8-O9-C10-C11 -178°; O9-C10-C11-N12 58°; C15-C17-C18-O19 -118°                                    8.98
4          C1-N2-C3-C4 17°; N7-C8-O9-C10 -6°; C8-O9-C10-C11 -80°; O9-C10-C11-N12 -63°; C15-C17-C18-O19 -113°                                    12.10
5          C1-N2-C3-C4 -16°; N7-C8-O9-C10 -4°; C8-O9-C10-C11 81°; O9-C10-C11-N12 -105°; C15-C17-C18-O19 -119°; hydrogen bond N12-H···N7 2.17 Å  12.24

### CNc1cncnc1OCN1CCC(Cl)CC1

conformer  shape                                                                                                                        ΔE (kJ/mol)
1          C1-N2-C3-C4 -17°; N7-C8-O9-C10 -1°; C8-O9-C10-N11 -179°; O9-C10-N11-C12 -66°; C10 on N11 equatorial; Cl15 on C14 equatorial  0.00
2          C1-N2-C3-C4 18°; N7-C8-O9-C10 12°; C8-O9-C10-N11 76°; O9-C10-N11-C12 74°; C10 on N11 equatorial; Cl15 on C14 equatorial      9.33
3          C1-N2-C3-C4 17°; N7-C8-O9-C10 -10°; C8-O9-C10-N11 -74°; O9-C10-N11-C12 145°; C10 on N11 equatorial; Cl15 on C14 equatorial   9.34
4          C1-N2-C3-C4 17°; N7-C8-O9-C10 2°; C8-O9-C10-N11 180°; O9-C10-N11-C12 165°; C10 on N11 equatorial; Cl15 on C14 equatorial     11.18